## Reaction enthalpies from bond strengths (computed, isolated molecules, 298.15 K, bond dissociation enthalpies in kJ/mol, ±1.9 kJ/mol)

CN(C)C1(C)CC1N + [H][H] (hydrogen) -> CNC (dimethylamine) + CC1CC1N: ΔH -35.1 kJ/mol
  broken: N-C in CN(C)C1(C)CC1N 366.3, H-H in [H][H] (hydrogen) 435.4
  formed: N-H in CNC (dimethylamine) 392.6, C-H in CC1CC1N 444.2